Conformers of O=C(/C=C\Cc1ccccc1)OCCO, computed (gas phase, atoms numbered as in the SMILES, hydrogens last, ±0.1 kcal/mol)

conformer,shape,energy above the lowest (kcal/mol)
1,O1-C2-C3-C4 -9°; C3-C4-C5-C6 107°; C4-C5-C6-C7 102°; O1-C2-O12-C13 -1°; C2-O12-C13-C14 -177°,0.00
2,O1-C2-C3-C4 -13°; C3-C4-C5-C6 107°; C4-C5-C6-C7 103°; O1-C2-O12-C13 -3°; C2-O12-C13-C14 88°; hydrogen bond O15-H···O1 2.00 Å,0.12
3,O1-C2-C3-C4 169°; C3-C4-C5-C6 88°; C4-C5-C6-C7 -10°; O1-C2-O12-C13 2°; C2-O12-C13-C14 173°,0.12
4,O1-C2-C3-C4 -13°; C3-C4-C5-C6 106°; C4-C5-C6-C7 -90°; O1-C2-O12-C13 0°; C2-O12-C13-C14 87°,0.32
5,O1-C2-C3-C4 -3°; C3-C4-C5-C6 -173°; C4-C5-C6-C7 88°; O1-C2-O12-C13 -4°; C2-O12-C13-C14 74°; hydrogen bond O15-H···O1 1.91 Å,0.61